## Computed vibrations (gas phase, harmonic)

### CC(=O)CC[C@H](O)[Si](C)(C)C, C8H18O2Si

Vibrational wavenumbers, cm⁻¹: 36, 41, 70, 90, 135, 137, 140, 144, 157, 166, 179, 189, 207, 217, 267, 310, 363, 391, 459, 530, 585, 601, 629, 678, 693, 702, 711, 756, 763, 785, 844, 863, 865, 895, 920, 964, 993, 1031, 1095, 1101, 1174, 1191, 1234, 1271, 1285, 1286, 1293, 1335, 1340, 1387, 1403, 1415, 1457, 1461, 1462, 1468, 1469, 1471, 1479, 1481, 1487, 1498, 1755, 2973, 3025, 3027, 3030, 3030, 3041, 3060, 3074, 3106, 3108, 3110, 3110, 3111, 3120, 3122, 3123, 3164, 3727
Zero-point energy: 651 kJ/mol
Entropy at 298.15 K (vibrations below 60 cm^-1 counted as 60): 525.6 J/(mol K)
Rotational constants (GHz): 1.614, 0.485, 0.466

### N[C@H](C(=O)NCS)c1ccc(F)cc1, C9H11FN2OS

Vibrational wavenumbers, cm⁻¹: 26, 35, 40, 85, 94, 163, 208, 219, 278, 288, 333, 336, 376, 421, 424, 427, 473, 527, 579, 611, 637, 661, 686, 714, 743, 785, 815, 833, 851, 868, 893, 942, 965, 983, 1035, 1068, 1095, 1108, 1119, 1165, 1177, 1225, 1264, 1267, 1306, 1321, 1328, 1332, 1350, 1382, 1450, 1465, 1545, 1553, 1644, 1654, 1661, 1742, 2704, 3040, 3100, 3165, 3192, 3197, 3217, 3218, 3500, 3586, 3601
Zero-point energy: 509 kJ/mol
Entropy at 298.15 K (vibrations below 60 cm^-1 counted as 60): 489.4 J/(mol K)
Rotational constants (GHz): 1.483, 0.255, 0.251

### COc1ccc(C2=C[C@H]2C(N)=O)cc1, C11H11NO2

Vibrational wavenumbers, cm⁻¹: 43, 46, 48, 84, 125, 156, 235, 243, 259, 271, 292, 332, 419, 442, 454, 493, 520, 529, 578, 583, 630, 661, 695, 743, 787, 819, 828, 850, 883, 912, 961, 981, 994, 1029, 1062, 1078, 1087, 1126, 1147, 1183, 1191, 1214, 1236, 1290, 1332, 1336, 1341, 1379, 1451, 1480, 1508, 1517, 1547, 1614, 1620, 1656, 1755, 1823, 3027, 3097, 3126, 3163, 3188, 3188, 3210, 3225, 3290, 3609, 3745
Zero-point energy: 519 kJ/mol
Entropy at 298.15 K (vibrations below 60 cm^-1 counted as 60): 480.5 J/(mol K)
Rotational constants (GHz): 1.689, 0.314, 0.283

### N#C/C(CCCO)=N/O, C5H8N2O2

Vibrational wavenumbers, cm⁻¹: 45, 112, 146, 154, 194, 236, 314, 351, 417, 452, 498, 507, 546, 562, 663, 733, 837, 880, 950, 998, 1052, 1079, 1107, 1170, 1202, 1275, 1303, 1356, 1386, 1408, 1420, 1430, 1483, 1500, 1514, 1670, 2283, 3017, 3042, 3076, 3099, 3108, 3138, 3819, 3828
Zero-point energy: 355 kJ/mol
Entropy at 298.15 K (vibrations below 60 cm^-1 counted as 60): 397.3 J/(mol K)
Rotational constants (GHz): 2.419, 1.188, 0.907

### C[C@](N)(c1ccc(C#N)c(S)c1NN)[C@H]1CCCCCNC1, C16H25N5S

Vibrational wavenumbers, cm⁻¹: 29, 33, 52, 71, 81, 103, 130, 143, 162, 178, 194, 204, 218, 237, 246, 255, 270, 290, 303, 326, 338, 341, 348, 363, 381, 389, 412, 426, 445, 460, 478, 489, 502, 529, 541, 569, 590, 613, 648, 653, 706, 714, 754, 791, 797, 809, 830, 840, 845, 868, 870, 886, 932, 950, 964, 975, 980, 988, 995, 1021, 1033, 1044, 1054, 1070, 1124, 1127, 1139, 1164, 1169, 1174, 1180, 1187, 1201, 1210, 1232, 1250, 1263, 1289, 1295, 1298, 1306, 1329, 1335, 1342, 1352, 1358, 1374, 1393, 1395, 1398, 1402, 1410, 1416, 1429, 1483, 1484, 1487, 1490, 1495, 1498, 1504, 1506, 1512, 1521, 1530, 1588, 1630, 1640, 1681, 2270, 2700, 2932, 3011, 3015, 3023, 3039, 3045, 3047, 3049, 3057, 3058, 3075, 3087, 3088, 3092, 3124, 3134, 3202, 3218, 3422, 3492, 3517, 3542, 3569, 3587
Zero-point energy: 1063 kJ/mol
Entropy at 298.15 K (vibrations below 60 cm^-1 counted as 60): 630.8 J/(mol K)
Rotational constants (GHz): 0.434, 0.160, 0.144

### C[C@](N)(c1ccc(C#N)c(S)c1NN)[C@@H]1CCCCCNC1, C16H25N5S

Vibrational wavenumbers, cm⁻¹: 28, 35, 51, 68, 84, 110, 130, 146, 163, 175, 185, 203, 224, 243, 246, 254, 273, 286, 300, 318, 333, 344, 352, 375, 384, 390, 411, 426, 438, 458, 478, 488, 497, 532, 540, 566, 591, 613, 643, 652, 694, 729, 734, 780, 792, 801, 835, 842, 853, 874, 886, 909, 932, 947, 972, 975, 982, 986, 997, 1017, 1037, 1043, 1058, 1070, 1115, 1129, 1147, 1155, 1167, 1172, 1180, 1188, 1196, 1215, 1245, 1258, 1264, 1274, 1294, 1297, 1300, 1323, 1339, 1344, 1351, 1357, 1378, 1384, 1393, 1397, 1399, 1403, 1416, 1428, 1479, 1483, 1487, 1492, 1499, 1502, 1508, 1509, 1513, 1521, 1537, 1591, 1630, 1639, 1683, 2270, 2700, 2994, 3012, 3013, 3016, 3017, 3035, 3046, 3054, 3062, 3063, 3068, 3071, 3079, 3081, 3121, 3135, 3202, 3219, 3421, 3496, 3518, 3536, 3536, 3592
Zero-point energy: 1063 kJ/mol
Entropy at 298.15 K (vibrations below 60 cm^-1 counted as 60): 629.8 J/(mol K)
Rotational constants (GHz): 0.422, 0.177, 0.153